Relaxed molecules: calculated positions (Å); atoms in the order of the SMILES, hydrogens last

atom x y z
C1 -1.475 1.044 -2.195
C2 -1.284 0.546 -1.110
C3 -0.993 -0.074 0.134
C4 -1.703 0.264 1.201
O5 -2.325 0.532 2.140
C6 0.151 -1.052 0.264
C7 1.506 -0.384 0.004
C8 1.808 0.619 1.025
N9 2.015 1.398 1.854
H10 -1.659 1.487 -3.142
H11 0.016 -1.853 -0.462
H12 0.146 -1.501 1.257
H13 2.301 -1.129 0.001
H14 1.498 0.103 -0.971

Bonds of each atom but hydrogen, with their lengths:
C1: C2 1.209, H10 1.062
C2: C1 1.209, C3 1.420
C3: C2 1.420, C4 1.325, C6 1.511
C4: C3 1.325, O5 1.158
O5: C4 1.158
C6: C3 1.511, C7 1.533, H11 1.089, H12 1.090
C7: C6 1.533, C8 1.463, H13 1.090, H14 1.090
C8: C7 1.463, N9 1.156
N9: C8 1.156

Double bonds: C3=C4, C4=O5
Triple bonds: C1#C2, C8#N9

SMILES: C#CC(=C=O)CCC#N


atom x y z
C1 -2.241 1.550 -0.547
C2 -1.876 2.693 0.028
C3 -0.687 2.871 0.928
N4 -0.014 1.641 1.265
C5 1.068 1.209 0.583
O6 1.654 1.855 -0.267
C7 1.509 -0.216 0.930
N8 1.086 -0.581 2.279
C9 0.901 -1.141 -0.104
C10 1.461 -1.187 -1.381
C11 0.897 -1.986 -2.367
C12 -0.232 -2.750 -2.087
C13 -0.796 -2.706 -0.819
C14 -0.234 -1.901 0.170
H15 -3.107 1.507 -1.191
H16 -1.681 0.635 -0.403
H17 -2.453 3.594 -0.153
H18 -0.996 3.372 1.847
H19 0.048 3.511 0.439
H20 -0.437 0.980 1.895
H21 2.593 -0.219 0.794
H22 1.613 -0.050 2.960
H23 1.281 -1.559 2.448
H24 2.328 -0.580 -1.599
H25 1.339 -2.013 -3.353
H26 -0.669 -3.373 -2.855
H27 -1.673 -3.295 -0.594
H28 -0.683 -1.860 1.153

Bonds of each atom but hydrogen, with their lengths:
C1: C2 1.331, H15 1.080, H16 1.082
C2: C1 1.331, C3 1.502, H17 1.085
C3: C2 1.502, N4 1.442, H18 1.091, H19 1.090
N4: C3 1.442, C5 1.350, H20 1.006
C5: N4 1.350, O6 1.218, C7 1.532
O6: C5 1.218
C7: C5 1.532, N8 1.460, C9 1.515, H21 1.093
N8: C7 1.460, H22 1.012, H23 1.011
C9: C7 1.515, C10 1.395, C14 1.393
C10: C9 1.395, C11 1.389, H24 1.081
C11: C10 1.389, C12 1.392, H25 1.081
C12: C11 1.392, C13 1.388, H26 1.081
C13: C12 1.388, C14 1.394, H27 1.080
C14: C9 1.393, C13 1.394, H28 1.081

Double bonds: C1=C2, C5=O6
Aromatic bonds: C9:C10, C9:C14, C10:C11, C11:C12, C12:C13, C13:C14

SMILES: C=CCNC(=O)[C@@H](N)c1ccccc1


atom x y z
C1 3.937 1.410 -1.217
O2 3.498 0.917 0.033
C3 2.155 0.806 0.214
C4 1.202 1.135 -0.745
C5 -0.151 0.978 -0.449
C6 -0.567 0.503 0.788
C7 -2.019 0.313 1.098
O8 -2.438 -1.054 0.871
C9 -2.787 -1.352 -0.392
C10 -3.128 -2.806 -0.522
O11 -2.811 -0.549 -1.291
C12 0.405 0.181 1.741
C13 1.751 0.328 1.462
H14 3.622 0.757 -2.032
H15 5.020 1.430 -1.166
H16 3.562 2.419 -1.397
H17 1.492 1.507 -1.715
H18 -0.892 1.218 -1.199
H19 -2.218 0.477 2.153
H20 -2.641 0.972 0.497
H21 -3.834 -3.097 0.252
H22 -3.542 -2.993 -1.506
H23 -2.224 -3.397 -0.384
H24 0.099 -0.189 2.711
H25 2.509 0.085 2.194

Bonds of each atom but hydrogen, with their lengths:
C1: O2 1.414, H14 1.091, H15 1.084, H16 1.091
O2: C1 1.414, C3 1.360
C3: O2 1.360, C4 1.391, C13 1.396
C4: C3 1.391, C5 1.394, H17 1.079
C5: C4 1.394, C6 1.389, H18 1.081
C6: C5 1.389, C7 1.497, C12 1.399
C7: C6 1.497, O8 1.448, H19 1.086, H20 1.087
O8: C7 1.448, C9 1.344
C9: O8 1.344, C10 1.499, O11 1.206
C10: C9 1.499, H21 1.087, H22 1.084, H23 1.089
O11: C9 1.206
C12: C6 1.399, C13 1.382, H24 1.082
C13: C3 1.396, C12 1.382, H25 1.081

Double bond: C9=O11
Aromatic bonds: C3:C4, C3:C13, C4:C5, C5:C6, C6:C12, C12:C13

SMILES: COc1ccc(COC(C)=O)cc1